## Computed isomers (gas phase, 298.15 K)

### C11H19ClN2O3 (±1.1 kJ/mol)

isomer: enthalpy above the lowest of these (kJ/mol)
CO[C@@](C)(CCl)N1C[C@H](C(C)=O)[C@H]1[C@@H](N)C=O: 0
CO[C@@](C)(CCl)N1C[C@@H](C(C)=O)[C@@H]1[C@H](N)C=O: 1
CO[C@@](C)(CCl)N1C[C@@H](C(C)=O)[C@@H]1[C@@H](N)C=O: 7
CO[C@@](C)(CCl)N1C[C@@H](C(C)=O)[C@H]1[C@H](N)C=O: 10

### C7H10OSi (±0.8 kJ/mol)

O=C/C=C/C=C/C=C/[SiH3]: 0
O=C/C=C/C=C/C=C\[SiH3]: 6
O=C/C=C/C=C\C=C\[SiH3]: 7
O=C/C=C/C=C\C=C/[SiH3]: 15

### C8H9NO2 (±0.9 kJ/mol)

c1nc2c(o1)C[C@@H]1CC[C@@H]1O2: 0
c1nc2c(o1)C[C@@H]1CC[C@H]1O2: 16

### C17H17F (±1.2 kJ/mol)

CC(C)/C=C/c1cccc(-c2ccc(F)cc2)c1: 0
CC(C)/C=C\c1cccc(-c2ccc(F)cc2)c1: 7

### C15H28N2O5S2 (±1.4 kJ/mol)

C=CCC(=O)N[C@@]1(S(C)(=O)=O)C[C@@H](C)CCCC[C@]1(C)S(N)(=O)=O: 0
C=CCC(=O)N[C@@]1(S(C)(=O)=O)C[C@H](C)CCCC[C@@]1(C)S(N)(=O)=O: 5
C=CCC(=O)N[C@@]1(S(C)(=O)=O)C[C@@H](C)CCCC[C@@]1(C)S(N)(=O)=O: 11
C=CCC(=O)N[C@@]1(S(C)(=O)=O)C[C@H](C)CCCC[C@]1(C)S(N)(=O)=O: 13

### C5H10O3S2 (±1.9 kJ/mol)

COC(=O)CSC[S@@](C)=O: 0
CSCO/C=C/S(C)(=O)=O: 67
C[S@@](=O)COC(=S)CCO: 69
C=C[C@@H]([S@@](C)=O)S(C)(=O)=O: 100
C[S@@](=O)[C@H]1C[C@@H]1S(C)(=O)=O: 101

### C17H24FN3O (±1.3 kJ/mol)

CCC[C@@H]1[C@@H](NO)[C@H](F)[C@H]2CCC[C@]21/C=N/c1cccnc1: 0
CCC[C@@H]1[C@@H](NO)[C@@H](F)[C@H]2CCC[C@]21/C=N/c1cccnc1: 7
CCC[C@@H]1[C@@H](NO)[C@H](F)[C@@H]2CCC[C@]12/C=N\c1cccnc1: 37
CCC[C@@H]1[C@@H](NO)[C@@H](F)[C@@H]2CCC[C@@]12/C=N\c1cccnc1: 81

### C7H6ClNO (±0.8 kJ/mol)

O/N=C/c1ccc(Cl)cc1: 0
O/N=C\c1ccc(Cl)cc1: 9